A relaxed molecule, calculated positions (pm). Atoms in the order of the SMILES, hydrogens last

15
C4H7F3Si
F -145.2 -60.6 219.5
C -95.2 -140.8 124.1
F -143.3 -263.4 147.0
F 37.3 -145.9 144.9
C -130.4 -95.0 -13.7
C -84.1 17.8 -67.9
C 11.2 114.9 -7.0
Si 183.6 96.1 -80.7
H -198.0 -159.6 -67.4
H -116.8 40.4 -168.7
H -22.1 216.8 -27.9
H 17.8 103.7 101.1
H 174.1 104.5 -227.9
H 241.0 -34.2 -43.4
H 270.3 205.2 -31.9

Bonds of each atom but hydrogen, with their lengths:
F1: C2 134.3
C2: F1 134.3, F3 133.7, F4 134.2, C5 149.4
F3: C2 133.7
F4: C2 134.2
C5: C2 149.4, C6 133.4, H9 107.8
C6: C5 133.4, C7 149.1, H10 108.4
C7: C6 149.1, Si8 188.4, H11 109.2, H12 108.9
Si8: C7 188.4, H13 147.7, H14 147.2, H15 147.7

Double bond: C5=C6

SMILES: FC(F)(F)/C=C\C[SiH3]